Bond lengths and angles, computed (isolated molecules, atoms numbered as in the SMILES, hydrogens last):

C=C(/C=C\C#CC)P(C)C

| bond | length (Å) |
| --- | --- |
| C1=C2 | 1.341 |
| C2-C3 | 1.469 |
| C3=C4 | 1.347 |
| C4-C5 | 1.423 |
| C5#C6 | 1.209 |
| C6-C7 | 1.458 |
| C2-P8 | 1.826 |
| P8-C9 | 1.840 |
| P8-C10 | 1.831 |

| angle | value (degrees) |
| --- | --- |
| C1-C2-C3 | 122.4 |
| C1-C2-P8 | 124.0 |
| C3-C2-P8 | 113.4 |
| C2-C3-C4 | 127.0 |
| C3-C4-C5 | 126.1 |
| C4-C5-C6 | 176.9 |
| C5-C6-C7 | 178.7 |
| C2-P8-C9 | 98.9 |
| C2-P8-C10 | 102.0 |
| C9-P8-C10 | 99.4 |

C=C(/C=C\C#N)C(=O)O

| bond | length (Å) |
| --- | --- |
| C1=C2 | 1.342 |
| C2-C3 | 1.464 |
| C3=C4 | 1.343 |
| C4-C5 | 1.427 |
| C5#N6 | 1.159 |
| C2-C7 | 1.491 |
| C7=O8 | 1.206 |
| C7-O9 | 1.345 |

| angle | value (degrees) |
| --- | --- |
| C1-C2-C3 | 126.1 |
| C1-C2-C7 | 120.1 |
| C3-C2-C7 | 113.7 |
| C2-C3-C4 | 128.2 |
| C3-C4-C5 | 125.0 |
| C4-C5-N6 | 178.8 |
| C2-C7-O8 | 124.0 |
| C2-C7-O9 | 113.5 |
| O8-C7-O9 | 122.5 |